Distorted molecules: calculated positions (Å) and forces (eV/Å, ±0.009); atoms in the order of the SMILES, hydrogens last

C=C[C@@H](S/C=C\C(F)F)C(=O)OC

Energy above the relaxed shape: 1.178 eV

atom x y z Fx Fy Fz
C1 -0.133 3.149 -0.085 -1.050 3.384 0.708
C2 -0.130 1.903 -0.330 1.190 -3.867 -1.743
C3 0.674 0.883 0.436 -1.025 -1.153 -3.240
S4 -0.383 -0.375 1.130 -0.380 -0.234 3.043
C5 -1.241 -1.056 -0.144 -0.036 -0.550 -3.401
C6 -2.495 -1.541 -0.187 0.332 3.003 3.812
C7 -3.440 -1.279 0.994 1.781 0.020 0.856
F8 -3.422 -2.441 1.711 -0.578 -0.355 0.476
F9 -4.715 -1.067 0.589 0.456 0.121 0.064
C10 1.654 0.054 -0.444 0.520 1.897 2.047
O11 1.486 -0.327 -1.542 -1.088 -0.813 -2.535
O12 2.779 -0.145 0.218 0.957 -0.499 1.338
C13 3.785 -0.964 -0.442 -3.012 0.155 -1.358
H14 0.269 3.461 0.821 0.880 0.900 1.393
H15 -0.700 3.887 -0.632 0.108 -0.129 -0.268
H16 -0.515 1.569 -1.272 -0.445 -0.503 -0.244
H17 1.183 1.299 1.231 1.044 0.763 1.742
H18 -0.637 -1.103 -1.078 -0.502 -0.235 0.649
H19 -2.966 -1.922 -1.000 -0.832 -1.244 -2.451
H20 -3.080 -0.480 1.768 -0.825 -1.004 -1.823
H21 3.376 -1.964 -0.655 0.160 0.477 0.002
H22 4.600 -1.022 0.171 1.872 0.013 1.711
H23 3.995 -0.426 -1.339 0.473 -0.147 -0.778

O=NOCC(F)(F)F

Energy above the relaxed shape: 1.122 eV

atom x y z Fx Fy Fz
O1 -1.174 1.081 -2.698 1.914 -1.168 3.627
N2 -0.759 1.046 -1.553 -1.603 1.166 -2.787
O3 0.190 0.001 -1.235 0.050 1.344 -0.170
C4 0.656 0.337 0.096 0.132 -5.484 -1.108
C5 0.027 -0.710 0.996 -4.749 2.164 2.336
F6 0.417 -0.563 2.271 0.166 0.358 -0.557
F7 -1.446 -0.361 1.014 3.050 -0.807 -0.051
F8 0.061 -1.974 0.755 0.546 -0.412 -1.185
H9 0.558 1.278 0.481 -0.797 2.438 0.455
H10 1.662 -0.005 0.165 1.293 0.399 -0.562